**Bond strengths, computed (isolated molecules, 298.15 K, some bonds left out, ±0.6 kcal/mol)**

**C#CC1CCC(NS(=O)(=O)c2nnno2)C1C=C**

bond: radicals formed, bond dissociation enthalpy (kcal/mol)
C-C: [C]#C + C=CC1[CH]CCC1NS(=O)(=O)c1nnno1, 122.1
C-N: C#CC1CC[CH]C1C=C + [NH]S(=O)(=O)c1nnno1, 94.6
N-S: C#CC1CCC([NH])C1C=C + O=[S](=O)c1nnno1, 82.6
C-C: C#CC1[CH]C(NS(=O)(=O)c2nnno2)CC1 + [CH]=C, 100.1
C-H: [C]#CC1CCC(NS(=O)(=O)c2nnno2)C1C=C + [H], 133.7
C-H: C#C[C]1CCC(NS(=O)(=O)c2nnno2)C1C=C + [H], 85.3
C-H: C#CC1[CH]CC(NS(=O)(=O)c2nnno2)C1C=C + [H], 98.0
C-H: C#CC1C[CH]C(NS(=O)(=O)c2nnno2)C1C=C + [H], 98.3
C-H: C#CC1CC[C](NS(=O)(=O)c2nnno2)C1C=C + [H], 93.3
N-H: C#CC1CCC([N]S(=O)(=O)c2nnno2)C1C=C + [H], 107.8
C-H: C#CC1CCC(NS(=O)(=O)c2nnno2)[C]1C=C + [H], 83.8
C-H: C#CC1CCC(NS(=O)(=O)c2nnno2)C1[C]=C + [H], 108.2
C-H: [CH]=CC1C(C#C)CCC1NS(=O)(=O)c1nnno1 + [H], 111.3

**N#CC1COC(C(N)=O)C1**

C-C: [C]#N + NC(=O)C1C[CH]CO1, 117.4
C-C: N#CC1C[CH]OC1 + N[C]=O, 84.1
C-N: N#CC1COC([C]=O)C1 + [NH2], 102.5
C-H: N#C[C]1COC(C(N)=O)C1 + [H], 90.5
C-H: N#CC1[CH]OC(C(N)=O)C1 + [H], 95.5
C-H: N#CC1CO[C](C(N)=O)C1 + [H], 87.1
N-H: N#CC1COC(C([NH])=O)C1 + [H], 115.9
C-H: N#CC1[CH]C(C(N)=O)OC1 + [H], 100.2

**CC(C)(C)C1CCC(=O)C(C(C)(C)C)C1**

C-C: [CH3] + C[C](C)C1CCC(=O)C(C(C)(C)C)C1, 85.6
C-C: C[C](C)C + CC(C)(C)C1C[CH]CCC1=O, 83.6
C-C: CC(C)(C)C1C[CH]C(=O)CC1 + C[C](C)C, 74.9
C-C: C[C](C)C1CC(C(C)(C)C)CCC1=O + [CH3], 84.9
C-H: [CH2]C(C)(C)C1CCC(=O)C(C(C)(C)C)C1 + [H], 101.7
C-H: CC(C)(C)[C]1CCC(=O)C(C(C)(C)C)C1 + [H], 97.6
C-H: CC(C)(C)C1[CH]CC(=O)C(C(C)(C)C)C1 + [H], 98.0
C-H: CC(C)(C)C1C[CH]C(=O)C(C(C)(C)C)C1 + [H], 91.5
C-H: CC(C)(C)[C]1CC(C(C)(C)C)CCC1=O + [H], 88.5
C-H: [CH2]C(C)(C)C1CC(C(C)(C)C)CCC1=O + [H], 102.0
C-H: CC(C)(C)C1[CH]C(C(C)(C)C)C(=O)CC1 + [H], 96.8

**C=CC(=O)OCc1ccc(Cl)cc1**

C-C: [CH]=C + O=[C]OCc1ccc(Cl)cc1, 104.8
C-O: C=C[C]=O + [O]Cc1ccc(Cl)cc1, 99.8
C-O: C=CC([O])=O + [CH2]c1ccc(Cl)cc1, 76.7
C-C: [CH2]OC(=O)C=C + Clc1cc[c]cc1, 102.2
C-Cl: C=CC(=O)OCc1cc[c]cc1 + [Cl], 97.0
C-H: [CH]=CC(=O)OCc1ccc(Cl)cc1 + [H], 112.4
C-H: C=[C]C(=O)OCc1ccc(Cl)cc1 + [H], 112.4
C-H: C=CC(=O)O[CH]c1ccc(Cl)cc1 + [H], 85.8
C-H: C=CC(=O)OCc1[c]cc(Cl)cc1 + [H], 113.0
C-H: C=CC(=O)OCc1c[c]c(Cl)cc1 + [H], 114.5

**O=Cc1nc(Cc2ccccc2)c[nH]1**

C-C: [CH]=O + [c]1nc(Cc2ccccc2)c[nH]1, 105.8
C-C: O=Cc1n[c]c[nH]1 + [CH2]c1ccccc1, 97.8
C-C: [CH2]c1c[nH]c(C=O)n1 + [c]1ccccc1, 93.1
C-H: O=[C]c1nc(Cc2ccccc2)c[nH]1 + [H], 94.1
C-H: O=Cc1nc([CH]c2ccccc2)c[nH]1 + [H], 83.4
C-H: O=Cc1nc(Cc2[c]cccc2)c[nH]1 + [H], 112.8
C-H: O=Cc1nc(Cc2c[c]ccc2)c[nH]1 + [H], 112.6
C-H: O=Cc1nc(Cc2cc[c]cc2)c[nH]1 + [H], 112.9
C-H: O=Cc1nc(Cc2ccccc2)[c][nH]1 + [H], 120.8
N-H: O=CC1=NC(Cc2ccccc2)=C[N]1 + [H], 99.3

**CO[SiH2]c1ccc(C)cc1**

C-O: [CH3] + Cc1ccc([SiH2][O])cc1, 93.9
O-Si: C[O] + Cc1ccc([SiH2])cc1, 113.2
C-Si: CO[SiH2] + Cc1cc[c]cc1, 102.3
C-C: CO[SiH2]c1cc[c]cc1 + [CH3], 103.2
C-H: [CH2]O[SiH2]c1ccc(C)cc1 + [H], 96.7
Si-H: CO[SiH]c1ccc(C)cc1 + [H], 92.7
C-H: CO[SiH2]c1[c]cc(C)cc1 + [H], 111.3
C-H: CO[SiH2]c1c[c]c(C)cc1 + [H], 112.3
C-H: [CH2]c1ccc([SiH2]OC)cc1 + [H], 89.4